## Bond dissociation enthalpies, computed (gas phase, 298.15 K, some bonds left out, ±0.6 kcal/mol)

### C(CSC1CCCCCS1)=Nc1cnnc2scnc12

| bond | radicals formed | bond dissociation enthalpy (kcal/mol) |
| --- | --- | --- |
| C-C | [CH]=Nc1cnnc2scnc12 + [CH2]SC1CCCCCS1 | 90.4 |
| C-S | [CH2]C=Nc1cnnc2scnc12 + [S]C1CCCCCS1 | 61.8 |
| C-S | [S]CC=Nc1cnnc2scnc12 + [CH]1CCCCCS1 | 70.5 |
| C-N | [N]=CCSC1CCCCCS1 + [c]1cnnc2scnc12 | 93.9 |
| C-H | [C](CSC1CCCCCS1)=Nc1cnnc2scnc12 + [H] | 99.3 |
| C-H | [CH](C=Nc1cnnc2scnc12)SC1CCCCCS1 + [H] | 84.6 |
| C-H | C(CS[C]1CCCCCS1)=Nc1cnnc2scnc12 + [H] | 88.0 |
| C-H | [CH]1CCCCSC1SCC=Nc1cnnc2scnc12 + [H] | 99.3 |
| C-H | [CH]1CCCSC(SCC=Nc2cnnc3scnc23)C1 + [H] | 96.7 |
| C-H | [CH]1CCSC(SCC=Nc2cnnc3scnc23)CC1 + [H] | 98.1 |
| C-H | [CH]1CCCC(SCC=Nc2cnnc3scnc23)SC1 + [H] | 97.5 |
| C-H | [CH]1CCCCC(SCC=Nc2cnnc3scnc23)S1 + [H] | 93.5 |
| C-H | [c]1nnc2scnc2c1N=CCSC1CCCCCS1 + [H] | 110.7 |
| C-H | [c]1nc2c(N=CCSC3CCCCCS3)cnnc2s1 + [H] | 110.6 |

### C(Cc1nnno1)CC12CSCCC1CN2

| bond | radicals formed | bond dissociation enthalpy (kcal/mol) |
| --- | --- | --- |
| C-C | [CH2]CC12CSCCC1CN2 + [CH2]c1nnno1 | 82.5 |
| C-C | [CH2]Cc1nnno1 + [CH2]C12CSCCC1CN2 | 89.5 |
| C-C | [CH2]CCc1nnno1 + C1CC2CN[C]2CS1 | 83.2 |
| C-H | [CH](Cc1nnno1)CC12CSCCC1CN2 + [H] | 98.7 |
| C-H | [CH](CCC12CSCCC1CN2)c1nnno1 + [H] | 89.2 |
| C-H | [CH](CCc1nnno1)C12CSCCC1CN2 + [H] | 95.0 |
| C-H | [CH]1SCCC2CNC12CCCc1nnno1 + [H] | 90.4 |
| C-H | [CH]1CC2CNC2(CCCc2nnno2)CS1 + [H] | 90.0 |
| C-H | [CH]1CSCC2(CCCc3nnno3)NCC12 + [H] | 96.1 |
| C-H | C(Cc1nnno1)CC12CSCC[C]1CN2 + [H] | 96.9 |
| C-H | [CH]1NC2(CCCc3nnno3)CSCCC12 + [H] | 93.8 |
| N-H | C(Cc1nnno1)CC12CSCCC1C[N]2 + [H] | 94.5 |

### C1CC(OCC2CCCCC3CCCC32)C1

| bond | radicals formed | bond dissociation enthalpy (kcal/mol) |
| --- | --- | --- |
| C-O | [CH]1CCC1 + [O]CC1CCCCC2CCCC12 | 89.3 |
| C-O | [O]C1CCC1 + [CH2]C1CCCCC2CCCC12 | 85.3 |
| C-C | [CH2]OC1CCC1 + [CH]1CCCCC2CCCC12 | 83.8 |
| C-H | [CH]1CC(OCC2CCCCC3CCCC32)C1 + [H] | 100.4 |
| C-H | [CH]1CCC1OCC1CCCCC2CCCC21 + [H] | 101.4 |
| C-H | C1C[C](OCC2CCCCC3CCCC32)C1 + [H] | 96.0 |
| C-H | [CH](OC1CCC1)C1CCCCC2CCCC12 + [H] | 95.1 |
| C-H | C1CCC2CCCC2[C](COC2CCC2)C1 + [H] | 96.4 |
| C-H | [CH]1CCCC2CCCC2C1COC1CCC1 + [H] | 97.0 |
| C-H | [CH]1CCC2CCCC2C(COC2CCC2)C1 + [H] | 97.2 |
| C-H | [CH]1CCC(COC2CCC2)C2CCCC2C1 + [H] | 96.6 |
| C-H | [CH]1CCCC(COC2CCC2)C2CCCC12 + [H] | 97.0 |
| C-H | C1CCC(COC2CCC2)C2CCC[C]2C1 + [H] | 93.6 |
| C-H | [CH]1CCC2C1CCCCC2COC1CCC1 + [H] | 97.4 |
| C-H | [CH]1CC2CCCCC(COC3CCC3)C2C1 + [H] | 97.2 |
| C-H | [CH]1CCC2CCCCC(COC3CCC3)C12 + [H] | 96.7 |
| C-H | C1CC(OCC2CCCCC3CCC[C]32)C1 + [H] | 93.5 |

### C1CC23CCNCC2CNCCC3CN1

| bond | radicals formed | bond dissociation enthalpy (kcal/mol) |
| --- | --- | --- |
| C-H | [CH]1CC23CCNCC2CNCCC3CN1 + [H] | 90.2 |
| C-H | [CH]1CNCC2CCNCC3CNCCC123 + [H] | 98.1 |
| C-H | [CH]1CNCC2CNCCC3CNCCC132 + [H] | 98.6 |
| C-H | [CH]1CC23CCNCC2CCNCC3CN1 + [H] | 92.0 |
| N-H | C1CC23CCNCC2CCNCC3C[N]1 + [H] | 92.9 |
| C-H | [CH]1NCCC23CCNCC2CCNCC13 + [H] | 89.2 |
| C-H | C1CC2CNCCC23CCNC[C]3CN1 + [H] | 97.2 |
| C-H | [CH]1NCCC2CNCCC23CCNCC13 + [H] | 86.8 |
| N-H | C1CC2CNCCC23CCNCC3C[N]1 + [H] | 91.6 |
| C-H | [CH]1CC2CNCCC23CCNCC3CN1 + [H] | 88.0 |
| C-H | [CH]1CNCC2CNCCC23CCNCC13 + [H] | 98.3 |
| C-H | C1CC23CCNCC2CNCC[C]3CN1 + [H] | 94.3 |
| C-H | [CH]1NCCC23CCNCC2CNCCC13 + [H] | 90.6 |
| N-H | C1CC23CCNCC2CNCCC3C[N]1 + [H] | 93.5 |